# Calculated enthalpies of homolysis (isolated molecules, 298.15 K, from a machine-learned potential, ±0.5 kcal/mol)

## O=C1CCC(O)CC1S

bond	radicals formed	enthalpy of homolysis (kcal/mol)
C-S	O=C1[CH]CC(O)CC1 + [SH]	66.4
C-H	O=C1CCC(O)C[C]1S + [H]	80.1
S-H	O=C1CCC(O)CC1[S] + [H]	87.4
C-H	O=C1[CH]CC(O)CC1S + [H]	92.0
C-H	O=C1CC[C](O)CC1S + [H]	95.0
C-O	O=C1CC[CH]CC1S + [OH]	95.8
C-H	O=C1CCC(O)[CH]C1S + [H]	98.5
C-H	O=C1C[CH]C(O)CC1S + [H]	99.5
O-H	[O]C1CCC(=O)C(S)C1 + [H]	106.4

## C=COC(C=O)C=CCF

bond	radicals formed	enthalpy of homolysis (kcal/mol)
C-O	C=C[O] + O=C[CH]C=CCF	45.0
C-C	C=CO[CH]C=CCF + [CH]=O	65.5
C-H	C=CO[C](C=O)C=CCF + [H]	78.0
C-H	C=COC(C=O)C=C[CH]F + [H]	84.3
C-C	C=CO[CH]C=O + [CH]=CCF	88.6
C-H	C=COC([C]=O)C=CCF + [H]	90.0
C-F	[CH2]C=CC(C=O)OC=C + [F]	97.8
C-O	[CH]=C + [O]C(C=O)C=CCF	101.1
C-C	[CH]=CC(C=O)OC=C + [CH2]F	103.3
C-H	C=[C]OC(C=O)C=CCF + [H]	110.8
C-H	C=COC(C=O)C=[C]CF + [H]	111.4
C-H	C=COC([C]=CCF)C=O + [H]	112.2
C-H	[CH]=COC(C=O)C=CCF + [H]	112.9